## Bond dissociation enthalpies (calculated, isolated molecules, 298.15 K, machine-learned potential, ±0.6 kcal/mol)

### Nc1cccnc1NC(=O)Nc1cccc2cccnc12

| bond | radicals formed | bond dissociation enthalpy (kcal/mol) |
| --- | --- | --- |
| C-N | amino radical, [NH2] + O=C(Nc1[c]cccn1)Nc1cccc2cccnc12 | 104.1 |
| C-N | Nc1[c]nccc1 + [NH]C(=O)Nc1cccc2cccnc12 | 106.0 |
| C-N | [NH]c1ncccc1N + O=[C]Nc1cccc2cccnc12 | 79.0 |
| C-N | Nc1cccnc1N[C]=O + [NH]c1cccc2cccnc12 | 84.6 |
| C-N | [NH]C(=O)Nc1ncccc1N + [c]1cccc2cccnc12 | 113.3 |
| N-H | [NH]c1cccnc1NC(=O)Nc1cccc2cccnc12 + hydrogen atom, [H] | 85.0 |
| C-H | Nc1[c]ccnc1NC(=O)Nc1cccc2cccnc12 + hydrogen atom, [H] | 112.8 |
| C-H | Nc1c[c]cnc1NC(=O)Nc1cccc2cccnc12 + hydrogen atom, [H] | 114.3 |
| C-H | Nc1cc[c]nc1NC(=O)Nc1cccc2cccnc12 + hydrogen atom, [H] | 109.6 |
| N-H | Nc1cccnc1[N]C(=O)Nc1cccc2cccnc12 + hydrogen atom, [H] | 93.3 |
| N-H | Nc1cccnc1NC(=O)[N]c1cccc2cccnc12 + hydrogen atom, [H] | 99.1 |
| C-H | Nc1cccnc1NC(=O)Nc1[c]ccc2cccnc12 + hydrogen atom, [H] | 113.7 |
| C-H | Nc1cccnc1NC(=O)Nc1c[c]cc2cccnc12 + hydrogen atom, [H] | 112.5 |
| C-H | Nc1cccnc1NC(=O)Nc1cc[c]c2cccnc12 + hydrogen atom, [H] | 113.5 |
| C-H | Nc1cccnc1NC(=O)Nc1cccc2[c]ccnc12 + hydrogen atom, [H] | 112.4 |
| C-H | Nc1cccnc1NC(=O)Nc1cccc2c[c]cnc12 + hydrogen atom, [H] | 113.5 |
| C-H | Nc1cccnc1NC(=O)Nc1cccc2cc[c]nc12 + hydrogen atom, [H] | 106.3 |

### Nc1ccnc(NO)n1

| bond | radicals formed | bond dissociation enthalpy (kcal/mol) |
| --- | --- | --- |
| C-N | amino radical, [NH2] + ONc1n[c]ccn1 | 108.5 |
| C-N | Nc1ccn[c]n1 + [NH]O | 88.7 |
| N-O | [NH]c1nccc(N)n1 + hydroxyl radical, [OH] | 60.6 |
| N-H | [NH]c1ccnc(NO)n1 + hydrogen atom, [H] | 100.3 |
| C-H | Nc1[c]cnc(NO)n1 + hydrogen atom, [H] | 115.9 |
| C-H | Nc1c[c]nc(NO)n1 + hydrogen atom, [H] | 108.3 |
| N-H | Nc1ccnc([N]O)n1 + hydrogen atom, [H] | 80.2 |
| O-H | Nc1ccnc(N[O])n1 + hydrogen atom, [H] | 76.3 |

### Nc1ccnc2cc(B(O)O)ncc12

| bond | radicals formed | bond dissociation enthalpy (kcal/mol) |
| --- | --- | --- |
| C-N | amino radical, [NH2] + OB(O)c1cc2ncc[c]c2cn1 | 106.8 |
| C-B | Nc1ccnc2c[c]ncc12 + O[B]O | 116.9 |
| B-O | Nc1ccnc2cc([B]O)ncc12 + hydroxyl radical, [OH] | 154.3 |
| N-H | [NH]c1ccnc2cc(B(O)O)ncc12 + hydrogen atom, [H] | 94.7 |
| C-H | Nc1[c]cnc2cc(B(O)O)ncc12 + hydrogen atom, [H] | 114.2 |
| C-H | Nc1c[c]nc2cc(B(O)O)ncc12 + hydrogen atom, [H] | 106.3 |
| C-H | Nc1ccnc2[c]c(B(O)O)ncc12 + hydrogen atom, [H] | 115.6 |
| O-H | Nc1ccnc2cc(B([O])O)ncc12 + hydrogen atom, [H] | 120.3 |
| C-H | Nc1ccnc2cc(B(O)O)n[c]c12 + hydrogen atom, [H] | 103.3 |